Calculated bond lengths and angles (gas phase, atoms numbered as in the SMILES, hydrogens last):

CN(CCF)C(=O)CC(N)=O

{"bond": "C1-N2", "length_angstrom": 1.457}
{"bond": "N2-C3", "length_angstrom": 1.453}
{"bond": "C3-C4", "length_angstrom": 1.508}
{"bond": "C4-F5", "length_angstrom": 1.391}
{"bond": "N2-C6", "length_angstrom": 1.351}
{"bond": "C6=O7", "length_angstrom": 1.229}
{"bond": "C6-C8", "length_angstrom": 1.515}
{"bond": "C8-C9", "length_angstrom": 1.523}
{"bond": "C9-N10", "length_angstrom": 1.355}
{"bond": "C9=O11", "length_angstrom": 1.216}

{"angle": "C1-N2-C3", "value_degrees": 118.1}
{"angle": "C1-N2-C6", "value_degrees": 124.6}
{"angle": "C3-N2-C6", "value_degrees": 117.3}
{"angle": "N2-C3-C4", "value_degrees": 112.7}
{"angle": "C3-C4-F5", "value_degrees": 109.6}
{"angle": "N2-C6-O7", "value_degrees": 122.0}
{"angle": "N2-C6-C8", "value_degrees": 118.1}
{"angle": "O7-C6-C8", "value_degrees": 119.9}
{"angle": "C6-C8-C9", "value_degrees": 109.8}
{"angle": "C8-C9-N10", "value_degrees": 113.8}
{"angle": "C8-C9-O11", "value_degrees": 122.3}
{"angle": "N10-C9-O11", "value_degrees": 123.9}

O=C(O/C=C/CC/C=N/O)C(F)(F)c1nnns1

{"bond": "O1=C2", "length_angstrom": 1.192}
{"bond": "C2-O3", "length_angstrom": 1.336}
{"bond": "O3-C4", "length_angstrom": 1.393}
{"bond": "C4=C5", "length_angstrom": 1.325}
{"bond": "C5-C6", "length_angstrom": 1.495}
{"bond": "C6-C7", "length_angstrom": 1.535}
{"bond": "C7-C8", "length_angstrom": 1.491}
{"bond": "C8=N9", "length_angstrom": 1.272}
{"bond": "N9-O10", "length_angstrom": 1.402}
{"bond": "C2-C11", "length_angstrom": 1.540}
{"bond": "C11-F12", "length_angstrom": 1.357}
{"bond": "C11-F13", "length_angstrom": 1.337}
{"bond": "C11-C14", "length_angstrom": 1.502}
{"bond": "C14:N15", "length_angstrom": 1.305}
{"bond": "N15:N16", "length_angstrom": 1.355}
{"bond": "N16:N17", "length_angstrom": 1.279}
{"bond": "N17:S18", "length_angstrom": 1.675}
{"bond": "S18:C14", "length_angstrom": 1.690}

{"angle": "O1-C2-O3", "value_degrees": 127.8}
{"angle": "O1-C2-C11", "value_degrees": 123.9}
{"angle": "O3-C2-C11", "value_degrees": 108.4}
{"angle": "C2-O3-C4", "value_degrees": 117.0}
{"angle": "O3-C4-C5", "value_degrees": 118.8}
{"angle": "C4-C5-C6", "value_degrees": 122.8}
{"angle": "C5-C6-C7", "value_degrees": 112.0}
{"angle": "C6-C7-C8", "value_degrees": 112.0}
{"angle": "C7-C8-N9", "value_degrees": 119.6}
{"angle": "C8-N9-O10", "value_degrees": 110.7}
{"angle": "C2-C11-F12", "value_degrees": 108.5}
{"angle": "C2-C11-F13", "value_degrees": 109.0}
{"angle": "C2-C11-C14", "value_degrees": 112.6}
{"angle": "F12-C11-F13", "value_degrees": 107.8}